**Conformers of NC[C@]1(N)CS[C@@H](Br)S1 (calculated, gas phase, atoms numbered as in the SMILES, hydrogens last, ±0.004 eV)**

conformer: shape | relative energy (eV)
- 1: H10-N1-C2-C3 -82°; N1-C2-C3-N4 -62°; C2-C3-N4-H14 167° | 0.000
- 2: H10-N1-C2-C3 72°; N1-C2-C3-N4 60°; C2-C3-N4-H14 67° | 0.046
- 3: H10-N1-C2-C3 177°; N1-C2-C3-N4 62°; C2-C3-N4-H14 178° | 0.050
- 4: H10-N1-C2-C3 -68°; N1-C2-C3-N4 178°; C2-C3-N4-H14 -178° | 0.089
- 5: H10-N1-C2-C3 -58°; N1-C2-C3-N4 -66°; C2-C3-N4-H14 55° | 0.089